Calculated reaction energies (gas phase, 298.15 K, ±0.8 kcal/mol):

{"reaction": "NC(=O)c1cccc(Cc2ccccc2)n1 + methane, C → Cc1cccc(Cc2ccccc2)n1 + formamide, NC=O", "heat_of_reaction_kcal_per_mol": 11.3}
{"reaction": "NC(=O)c1cccc(Cc2ccccc2)n1 + water, O → ammonia, N + O=C(O)c1cccc(Cc2ccccc2)n1", "heat_of_reaction_kcal_per_mol": 3.3}
{"reaction": "NC(=O)c1cccc(Cc2ccccc2)n1 + nitric acid, O[N+](=O)[O-] → NC(=O)c1cccc(Cc2ccc([N+](=O)[O-])cc2)n1 + water, O", "heat_of_reaction_kcal_per_mol": -30.4}
{"reaction": "NC(=O)c1cccc(F)n1 + chlorine, ClCl → NC(=O)c1cc(Cl)cc(F)n1 + hydrogen chloride, Cl", "heat_of_reaction_kcal_per_mol": -28.1}
{"reaction": "NC(=O)c1cccc(F)n1 + nitric acid, O[N+](=O)[O-] → NC(=O)c1cc([N+](=O)[O-])cc(F)n1 + water, O", "heat_of_reaction_kcal_per_mol": -25.3}
{"reaction": "NC(=O)c1cccc(F)n1 + nitric acid, O[N+](=O)[O-] → NC(=O)c1ccc([N+](=O)[O-])c(F)n1 + water, O", "heat_of_reaction_kcal_per_mol": -20.7}
{"reaction": "NC(=O)c1cccc(F)n1 + chlorine, ClCl → NC(=O)c1ccc(Cl)c(F)n1 + hydrogen chloride, Cl", "heat_of_reaction_kcal_per_mol": -25.7}
{"reaction": "NC(=O)c1cccc(S)n1 + nitric acid, O[N+](=O)[O-] → NC(=O)c1ccc([N+](=O)[O-])c(S)n1 + water, O", "heat_of_reaction_kcal_per_mol": -25.6}
{"reaction": "NC(=O)c1cccc(S)n1 + chlorine, ClCl → NC(=O)c1nc(S)ccc1Cl + hydrogen chloride, Cl", "heat_of_reaction_kcal_per_mol": -22.1}
{"reaction": "NC(=O)c1cccc(S)n1 + water, O → ammonia, N + O=C(O)c1cccc(S)n1", "heat_of_reaction_kcal_per_mol": 3.8}